**Geometry and vibrations, computed (isolated molecules, Å, at the energy minimum)**

C=CC[C@@H](C=C)OC(=O)CCC(=O)O, C10H14O4

Frequencies (harmonic, cm-1): 24, 39, 54, 56, 73, 94, 95, 108, 152, 226, 254, 276, 290, 327, 365, 421, 450, 508, 519, 554, 600, 636, 646, 681, 694, 710, 829, 833, 886, 942, 954, 957, 975, 990, 991, 1014, 1017, 1032, 1082, 1101, 1133, 1153, 1167, 1208, 1248, 1250, 1266, 1306, 1320, 1326, 1327, 1355, 1393, 1416, 1438, 1459, 1460, 1463, 1467, 1493, 1694, 1697, 1797, 1814, 3042, 3067, 3067, 3075, 3099, 3122, 3135, 3144, 3155, 3160, 3171, 3238, 3250, 3772
Zero-point energy: 143.8 kcal/mol
Entropy at 298.15 K (vibrations below 60 cm^-1 counted as 60): 525.3 J/(mol K)
Rotational constants (GHz): 1.709, 0.306, 0.281

28
C10H14O4
C -1.3633 -3.6853 2.7049
C -1.5264 -2.3738 2.5381
C -0.4239 -1.4403 2.1441
C -0.5984 -0.8865 0.7308
C -1.8690 -0.1100 0.5603
C -1.9468 1.1918 0.2985
O 0.5518 -0.0531 0.5028
C 0.9330 0.0995 -0.7744
O 0.3940 -0.4237 -1.7149
C 2.1529 0.9815 -0.8722
C 2.2804 1.5790 -2.2582
C 1.1583 2.5389 -2.5406
O 0.3509 2.9227 -1.7342
O 1.1617 2.9510 -3.8209
H -2.1880 -4.3237 2.9857
H -0.3963 -4.1515 2.5686
H -2.5088 -1.9416 2.6892
H -0.3797 -0.5926 2.8308
H 0.5331 -1.9613 2.1899
H -0.5774 -1.7053 0.0099
H -2.7744 -0.6956 0.6651
H -2.9092 1.6712 0.1954
H -1.0685 1.8058 0.1600
H 3.0215 0.3613 -0.6466
H 2.0925 1.7525 -0.1081
H 2.2648 0.8058 -3.0240
H 3.2181 2.1244 -2.3671
H 0.4172 3.5587 -3.9129

C=CC[C@@H](C=C)OC(=O)CO, C8H12O3

Frequencies (harmonic, cm-1): 42, 59, 72, 84, 98, 114, 157, 203, 270, 316, 358, 374, 400, 438, 461, 565, 587, 654, 668, 729, 884, 930, 943, 948, 952, 972, 1016, 1018, 1020, 1044, 1062, 1130, 1141, 1159, 1261, 1262, 1268, 1288, 1319, 1326, 1330, 1379, 1393, 1454, 1457, 1479, 1482, 1502, 1695, 1699, 1789, 3035, 3036, 3073, 3074, 3094, 3143, 3158, 3158, 3169, 3238, 3257, 3753
Zero-point energy: 119.3 kcal/mol
Entropy at 298.15 K (vibrations below 60 cm^-1 counted as 60): 465.0 J/(mol K)
Rotational constants (GHz): 1.257, 0.849, 0.587

23
C8H12O3
C 2.8850 -0.0692 0.1228
C 1.9228 -0.7458 0.7472
C 0.8650 -0.1019 1.5862
C -0.5366 -0.2923 1.0077
C -1.5850 0.3180 1.8814
C -2.4280 1.2819 1.5219
O -0.5815 0.3384 -0.2854
C -0.4756 -0.4538 -1.3530
O -0.4103 -1.6582 -1.3343
C -0.4510 0.3431 -2.6327
O -0.3776 -0.5052 -3.7439
H 3.6249 -0.5722 -0.4825
H 2.9570 1.0073 0.2083
H 1.8669 -1.8227 0.6338
H 1.0568 0.9676 1.6852
H 0.8634 -0.5335 2.5904
H -0.7352 -1.3559 0.8702
H -1.6183 -0.0855 2.8868
H -3.1527 1.6682 2.2226
H -2.4112 1.7011 0.5270
H 0.4100 1.0146 -2.5940
H -1.3520 0.9587 -2.6734
H -0.3368 -1.4028 -3.3922